Torsional energies (calculated, isolated molecules, the rest relaxed at each angle, atoms numbered as in the SMILES, hydrogens last, ±0.004 eV):

CC(C)(C)CF:

C1-C2-C5-F6 angle (degrees): relative energy (eV)
0: 0.232
15: 0.194
30: 0.109
45: 0.032
60: 0.000
75: 0.027
90: 0.103
105: 0.190
120: 0.232
135: 0.194
150: 0.107
165: 0.030
180: 0.000
195: 0.030
210: 0.107
225: 0.194
240: 0.232
255: 0.190
270: 0.103
285: 0.027
300: 0.000
315: 0.032
330: 0.109
345: 0.194

C#CCC(=O)CC:

C2-C3-C4-O5 angle (degrees): relative energy (eV)
0: 0.052
15: 0.053
30: 0.064
45: 0.078
60: 0.081
75: 0.064
90: 0.038
105: 0.019
120: 0.010
135: 0.003
150: 0.000
165: 0.003
180: 0.006
195: 0.003
210: 0.000
225: 0.003
240: 0.010
255: 0.019
270: 0.038
285: 0.064
300: 0.081
315: 0.078
330: 0.064
345: 0.053

CP(C)[C@@H]1CSCS1:

C1-P2-C4-C5 angle (degrees): relative energy (eV)
0: 0.156
15: 0.115
30: 0.073
45: 0.054
60: 0.071
75: 0.133
90: 0.172
105: 0.218
120: 0.207
135: 0.149
150: 0.066
165: 0.012
180: 0.011
195: 0.058
210: 0.107
225: 0.145
240: 0.137
255: 0.077
270: 0.018
285: 0.000
300: 0.032
315: 0.072
330: 0.129
345: 0.166

O=C1C[C@@H](c2ccco2)C(=O)N1:

C3-C4-C5-C6 angle (degrees): relative energy (eV)
0: 0.068
15: 0.052
30: 0.051
45: 0.060
60: 0.070
75: 0.062
90: 0.040
105: 0.019
120: 0.007
135: 0.007
150: 0.018
165: 0.040
180: 0.059
195: 0.040
210: 0.014
225: 0.000
240: 0.001
255: 0.019
270: 0.055
285: 0.106
300: 0.150
315: 0.144
330: 0.119
345: 0.093

COCC#CCCl:

C1-O2-C3-C4 angle (degrees): relative energy (eV)
0: 0.174
15: 0.156
30: 0.098
45: 0.040
60: 0.000
75: 0.002
90: 0.043
105: 0.095
120: 0.127
135: 0.122
150: 0.090
165: 0.057
180: 0.043
195: 0.057
210: 0.090
225: 0.122
240: 0.127
255: 0.095
270: 0.043
285: 0.002
300: 0.000
315: 0.040
330: 0.098
345: 0.156

CC(=S)CCl:

C1-C2-C4-Cl5 angle (degrees): relative energy (eV)
0: 0.038
15: 0.029
30: 0.012
45: 0.000
60: 0.002
75: 0.016
90: 0.051
105: 0.097
120: 0.130
135: 0.132
150: 0.108
165: 0.083
180: 0.075
195: 0.083
210: 0.108
225: 0.132
240: 0.130
255: 0.097
270: 0.051
285: 0.016
300: 0.002
315: 0.000
330: 0.012
345: 0.029